Reaction energies, calculated (isolated molecules, 298.15 K, ±3 kJ/mol):

reaction: type | reaction enthalpy (kJ/mol)
COCC=CC(=O)OCC(=O)OC + water, O = COCC(O)CC(=O)OCC(=O)OC: addition of water to the C=C bond | -46.0
COCC=CC(=O)OCC(=O)OC + water, O = methanol, CO + COCC=CC(=O)OCC(=O)O: hydrolysis of the C(=O)-O bond | 18.7
COCC=CC(=O)OCC(=O)OC + 1,3-butadiene, C=CC=C = COCC1CC=CCC1C(=O)OCC(=O)OC: Diels-Alder reaction with 1,3-butadiene | -161.7
COCC=CC(=O)OCC(=O)OC + bromine, BrBr = COCC(Br)C(Br)C(=O)OCC(=O)OC: addition of bromine to the C=C bond | -94.1
COCC=CC(=O)OCC(=O)OC + chlorine, ClCl = COC(=O)COC(=O)C=CCOCCl + hydrogen chloride, Cl: chlorination of a saturated carbon | -133.1
COCC=CC(=O)OCC(=O)OC + methane, C = CC=CCOC + COC(=O)COC=O: exchange of groups with methane | 42.3
COCC=CC(=O)OCC(=O)OC + chlorine, ClCl = COCC=CC(=O)OC(Cl)C(=O)OC + hydrogen chloride, Cl: chlorination of a saturated carbon | -107.9
COCC=CC(=O)OCC(=O)OC + methane, C = C=CCOC + COC(=O)COC(C)=O: exchange of groups with methane | 20.3
COCC=CC(=O)OCOC + water, O = COCC=CC(=O)O + COCO: hydrolysis of the C(=O)-O bond | 2.8
COCC=CC(=O)OCOC + hydrogen bromide, Br = COCCC(Br)C(=O)OCOC: addition of hydrogen bromide to the C=C bond | -60.1
COCC=CC(=O)OCOC + water, O = COCCC(O)C(=O)OCOC: addition of water to the C=C bond | -50.4
COCC=CC(=O)OCOC + chlorine, ClCl = COCOC(=O)C=CCOCCl + hydrogen chloride, Cl: chlorination of a saturated carbon | -130.1
COCC=CC(=O)OCOC + chlorine, ClCl = COCC=CC(=O)OCOCCl + hydrogen chloride, Cl: chlorination of a saturated carbon | -125.0
COCC=CC(=O)OCOC + hydrogen, [H][H] = COCCCC(=O)OCOC: hydrogenation of the C=C bond | -121.1
COCC=CC(=O)OCOC + hydrogen chloride, Cl = COCCC(Cl)C(=O)OCOC: addition of hydrogen chloride to the C=C bond | -49.7
COCC=CC(=O)OCOC + hydrogen bromide, Br = COCOC(=O)CC(Br)COC: addition of hydrogen bromide to the C=C bond | -69.5
COCCOC(=O)C=CF + chlorine, ClCl = COC(Cl)COC(=O)C=CF + hydrogen chloride, Cl: chlorination of a saturated carbon | -141.8
COCCOC(=O)C=CF + hydrogen bromide, Br = COCCOC(=O)C(Br)CF: addition of hydrogen bromide to the C=C bond | -50.8
COCCOC(=O)C=CF + bromine, BrBr = COCCOC(=O)C(Br)C(F)Br: addition of bromine to the C=C bond | -91.8
COCCOC(=O)C=CF + hydrogen, [H][H] = COCCOC(=O)CCF: hydrogenation of the C=C bond | -117.9
COCCOC(=O)C=CF + water, O = COCCO + O=C(O)C=CF: hydrolysis of the C(=O)-O bond | 10.2
COCCOC(=O)C=CF + hydrogen chloride, Cl = COCCOC(=O)CC(F)Cl: addition of hydrogen chloride to the C=C bond | -61.1
COCCOC(=O)C=CF + 1,3-butadiene, C=CC=C = COCCOC(=O)C1CC=CCC1F: Diels-Alder reaction with 1,3-butadiene | -175.8
COCCOC(=O)C=CF + methane, C = C=CF + COCCOC(C)=O: exchange of groups with methane | 16.0
COCCOC(=O)C=Cc1ccc(F)cc1 + methane, C = C=CC(=O)OCCOC + Cc1ccc(F)cc1: exchange of groups with methane | 34.4
COCCOC(=O)C=Cc1ccc(F)cc1 + hydrogen chloride, Cl = COCCOC(=O)CC(Cl)c1ccc(F)cc1: addition of hydrogen chloride to the C=C bond | -43.5
COCCOC(=O)C=Cc1ccc(F)cc1 + water, O = COCCOC(=O)CC(O)c1ccc(F)cc1: addition of water to the C=C bond | -32.9
COCCOC(=O)C=Cc1ccc(F)cc1 + methane, C = CC=Cc1ccc(F)cc1 + COCCOC=O: exchange of groups with methane | 44.9
COCCOC(=O)C=Cc1ccc(F)cc1 + chlorine, ClCl = COC(Cl)COC(=O)C=Cc1ccc(F)cc1 + hydrogen chloride, Cl: chlorination of a saturated carbon | -141.1
COCCOC(=O)C=Cc1ccc(F)cc1 + chlorine, ClCl = O=C(C=Cc1ccc(F)cc1)OCCOCCl + hydrogen chloride, Cl: chlorination of a saturated carbon | -135.9
COCCOC(=O)C=Cc1ccc(F)cc1 + hydrogen bromide, Br = COCCOC(=O)CC(Br)c1ccc(F)cc1: addition of hydrogen bromide to the C=C bond | -52.7
COCCOC(=O)C=Cc1ccc(F)cc1 + bromine, BrBr = COCCOC(=O)C(Br)C(Br)c1ccc(F)cc1: addition of bromine to the C=C bond | -89.9
COCOC(=O)C=CCC(=O)O + hydrogen bromide, Br = COCOC(=O)CC(Br)CC(=O)O: addition of hydrogen bromide to the C=C bond | -68.9
COCOC(=O)C=CCC(=O)O = CC=CC(=O)OCOC + carbon dioxide, O=C=O: loss of carbon dioxide | -34.8
COCOC(=O)C=CCC(=O)O + methylamine, CN = CNC(=O)CC=CC(=O)OCOC + water, O: condensation of the acid with methylamine | -26.9
COCOC(=O)C=CCC(=O)O + methane, C = C=CCC(=O)O + COCOC(C)=O: exchange of groups with methane | 20.6
COCOC(=O)C=CCC(=O)O + bromine, BrBr = COCOC(=O)C(Br)C(Br)CC(=O)O: addition of bromine to the C=C bond | -103.7
COCOC(=O)C=CCC(=O)O + chlorine, ClCl = COC(Cl)OC(=O)C=CCC(=O)O + hydrogen chloride, Cl: chlorination of a saturated carbon | -131.0
COCOC(=O)C=CCC(=O)O + hydrogen, [H][H] = COCOC(=O)CCCC(=O)O: hydrogenation of the C=C bond | -124.5
COCOC(=O)C=CCC(=O)O + water, O = COCOC(=O)CC(O)CC(=O)O: addition of water to the C=C bond | -51.8
COc1ccc(C=CC(=O)OCC(C)=O)cc1 + methanol, CO = COc1ccc(C=CC(=O)OCC(C)(O)OC)cc1: addition of methanol to the carbonyl group | -43.1
COc1ccc(C=CC(=O)OCC(C)=O)cc1 + nitric acid, O[N+](=O)[O-] = COc1ccc(C=CC(=O)OCC(C)=O)c([N+](=O)[O-])c1 + water, O: nitration of the aromatic ring with nitric acid | -104.9
COc1ccc(C=CC(=O)OCC(C)=O)cc1 + methane, C = acetaldehyde, CC=O + CCOC(=O)C=Cc1ccc(OC)cc1: exchange of groups with methane | 28.5
COc1ccc(C=CC(=O)OCC(C)=O)cc1 + chlorine, ClCl = COc1ccc(C=CC(=O)OCC(C)=O)c(Cl)c1 + hydrogen chloride, Cl: chlorination of the aromatic ring | -117.9
COc1ccc(C=CC(=O)OCC(C)=O)cc1 + hydrogen bromide, Br = COc1ccc(CC(Br)C(=O)OCC(C)=O)cc1: addition of hydrogen bromide to the C=C bond | -39.3
COc1ccc(C=CC(=O)OCC(C)=O)cc1 + chlorine, ClCl = COc1ccc(C=CC(=O)OCC(=O)CCl)cc1 + hydrogen chloride, Cl: chlorination of a saturated carbon | -103.5
COc1ccc(C=CC(=O)OCC(C)=O)cc1 + nitric acid, O[N+](=O)[O-] = COc1ccc(C=CC(=O)OCC(C)=O)cc1[N+](=O)[O-] + water, O: nitration of the aromatic ring with nitric acid | -100.8
COc1ccc(C=CC(=O)OCC(C)=O)cc1 + hydrogen chloride, Cl = COc1ccc(C(Cl)CC(=O)OCC(C)=O)cc1: addition of hydrogen chloride to the C=C bond | -41.9